A relaxed molecule, calculated positions (Å). Atoms in the order of the SMILES, hydrogens last

N/N=C/C=C/c1ccc(C(F)(F)F)cc1:

Bonds of each atom but hydrogen, with their lengths:
N1: N2 1.372, H16 1.006, H17 1.015
N2: N1 1.372, C3 1.284
C3: N2 1.284, C4 1.442, H18 1.095
C4: C3 1.442, C5 1.345, H19 1.082
C5: C4 1.345, C6 1.462, H20 1.086
C6: C5 1.462, C7 1.400, C15 1.399
C7: C6 1.400, C8 1.386, H21 1.080
C8: C7 1.386, C9 1.392, H22 1.080
C9: C8 1.392, C10 1.497, C14 1.390
C10: C9 1.497, F11 1.337, F12 1.339, F13 1.341
F11: C10 1.337
F12: C10 1.339
F13: C10 1.341
C14: C9 1.390, C15 1.387, H23 1.080
C15: C6 1.399, C14 1.387, H24 1.081

Angles: N1–N2–C3 117°, N2–C3–C4 120°, C3–C4–C5 122°, C4–C5–C6 126°, C5–C6–C7 123°, C5–C6–C15 119°, C7–C6–C15 118°, C6–C7–C8 121°, C7–C8–C9 120°, C8–C9–C10 121°, C8–C9–C14 120°, C10–C9–C14 119°, C9–C10–F11 112°, C9–C10–F12 112°, C9–C10–F13 112°, F11–C10–F12 107°, F11–C10–F13 107°, F12–C10–F13 107°, C9–C14–C15 120°, C6–C15–C14 121°

N2=C3 E: N1 and C4 on opposite sides
C4=C5 E: C3 and C6 on opposite sides

atom x y z
N1 -2.620 -2.279 4.592
N2 -2.309 -2.095 3.268
C3 -1.412 -1.215 3.005
C4 -1.072 -0.918 1.635
C5 -0.119 -0.028 1.304
C6 0.300 0.331 -0.050
C7 -0.322 -0.175 -1.198
C8 0.116 0.188 -2.462
C9 1.187 1.066 -2.601
C10 1.644 1.501 -3.959
F11 1.266 0.647 -4.916
F12 2.977 1.608 -4.024
F13 1.146 2.702 -4.289
C14 1.815 1.583 -1.474
C15 1.370 1.217 -0.212
H16 -2.983 -3.207 4.729
H17 -1.858 -2.078 5.231
H18 -0.890 -0.676 3.802
H19 -1.628 -1.465 0.885
H20 0.408 0.481 2.105
H21 -1.155 -0.856 -1.109
H22 -0.369 -0.212 -3.340
H23 2.648 2.262 -1.583
H24 1.861 1.618 0.664